Conformers of CC(=O)C=C=CCc1ccc(F)cc1 (computed, gas phase, atoms numbered as in the SMILES, hydrogens last, ±0.4 kJ/mol)

conformer: shape | energy above the lowest (kJ/mol)
- 1: C1-C2-C4-C5 4°; C5-C6-C7-C8 6°; C6-C7-C8-C9 95° | 0.0
- 2: C1-C2-C4-C5 4°; C5-C6-C7-C8 -112°; C6-C7-C8-C9 89° | 2.0
- 3: C1-C2-C4-C5 1°; C5-C6-C7-C8 -118°; C6-C7-C8-C9 65° | 2.6